Bond strengths of CN(CC=O)C1CCNCC1 (computed, gas phase, 298.15 K, ±0.5 kcal/mol)

bond: radicals formed; bond dissociation enthalpy (kcal/mol)
C-N: [CH3] + O=CC[N]C1CCNCC1; 77.1
C-N: C[N]C1CCNCC1 + [CH2]C=O; 70.5
C-C: [CH2]N(C)C1CCNCC1 + [CH]=O; 74.0
C-N: C[N]CC=O + [CH]1CCNCC1; 78.4
C-H: [CH2]N(CC=O)C1CCNCC1 + [H]; 91.7
C-H: CN([CH]C=O)C1CCNCC1 + [H]; 74.7
C-H: CN(C[C]=O)C1CCNCC1 + [H]; 87.6
C-H: CN(CC=O)[C]1CCNCC1 + [H]; 92.7
C-H: CN(CC=O)C1[CH]CNCC1 + [H]; 100.3
C-H: CN(CC=O)C1C[CH]NCC1 + [H]; 91.9
N-H: CN(CC=O)C1CC[N]CC1 + [H]; 95.9